Calculated electron affinities of radicals (gas phase, 298.15 K, ±2 kJ/mol):

| radical | anion | electron affinity (kJ/mol) |
| --- | --- | --- |
| [CH2]C(=O)c1c[nH]c(C(C)=O)n1 | [CH2-]C(=O)c1c[nH]c(C(C)=O)n1 | 198 |
| [CH2]C(=O)c1nc(C(C)=O)c[nH]1 | [CH2-]C(=O)c1nc(C(C)=O)c[nH]1 | 244 |
| CC(=O)C1=C[N]C(C(C)=O)=N1 | CC(=O)c1c[n-]c(C(C)=O)n1 | 359 |